A distorted molecule: calculated positions (Å) and forces (kcal/mol/Å, ±0.2); atoms in the order of the SMILES, hydrogens last

C=Cc1cccc(C(C)(C)C)c1:

Energy above the relaxed shape: 264.1 kcal/mol

atom x y z Fx Fy Fz
C1 -1.402 4.133 0.883 -248.0 314.6 137.5
C2 -0.729 3.223 0.580 251.8 -200.9 -154.4
C3 -0.925 1.829 0.615 29.3 -138.5 -30.7
C4 -2.067 1.207 0.982 -56.8 -48.2 44.0
C5 -2.353 -0.328 1.101 165.9 151.6 -64.8
C6 -1.173 -0.937 0.629 -110.7 90.4 49.1
C7 -0.066 -0.399 0.080 20.1 -455.0 -43.2
C8 1.122 -1.323 -0.648 -38.9 -46.0 61.7
C9 0.641 -2.852 -0.572 -40.5 -17.8 72.8
C10 2.447 -1.109 0.248 -323.5 -48.0 144.9
C11 1.288 -1.016 -2.113 -67.8 -57.9 -16.2
C12 0.164 0.705 -0.005 72.5 618.2 -7.5
H13 -2.461 4.043 1.490 60.7 -3.7 -34.4
H14 -1.195 5.297 0.794 -1.2 -63.6 -5.0
H15 0.231 3.416 -0.120 -39.5 -0.2 41.6
H16 -2.845 1.813 1.401 -11.3 12.4 -0.6
H17 -3.212 -0.764 1.429 -46.0 -24.7 18.5
H18 -1.487 -1.814 0.689 -8.3 -201.0 -5.9
H19 -0.446 -3.188 -1.017 65.5 30.0 17.0
H20 0.592 -3.231 0.570 -8.3 29.8 -47.4
H21 1.391 -3.569 -0.839 12.0 -2.2 -27.8
H22 2.696 -0.254 0.389 75.5 242.8 4.8
H23 2.950 -1.666 -0.196 214.3 -202.5 -131.2
H24 2.130 -1.292 1.375 18.4 -21.5 -51.3
H25 2.029 -1.625 -2.715 -21.4 9.8 23.7
H26 0.154 -1.183 -2.515 66.7 14.2 6.1
H27 1.561 -0.037 -2.119 13.7 68.5 -22.2
H28 1.071 1.365 -0.459 -44.2 -50.8 21.1